## Vibrations (calculated, isolated molecules, harmonic)

### COC(=O)[C@H]1CCCC[C@H]1N(C)C, C10H19NO2

Vibrational wavenumbers, cm⁻¹: 46, 68, 91, 120, 150, 169, 191, 229, 232, 254, 276, 300, 333, 359, 371, 387, 442, 476, 481, 546, 561, 739, 776, 798, 834, 868, 891, 915, 939, 958, 1001, 1045, 1066, 1068, 1075, 1098, 1117, 1126, 1132, 1169, 1185, 1187, 1203, 1207, 1229, 1266, 1281, 1297, 1303, 1333, 1340, 1361, 1375, 1387, 1399, 1412, 1430, 1443, 1474, 1479, 1488, 1491, 1494, 1495, 1499, 1505, 1508, 1512, 1514, 1528, 1788, 2878, 2933, 2940, 3012, 3024, 3048, 3054, 3063, 3073, 3078, 3090, 3094, 3101, 3105, 3108, 3145, 3146, 3148, 3175
Zero-point energy: 7.831 eV
Entropy at 298.15 K (vibrations below 60 cm^-1 counted as 60): 479.2 J/(mol K)
Rotational constants (GHz): 0.894, 0.783, 0.519

### COC(=O)[C@H]1CCCC[C@H]1OC(C)=O, C10H16O4

Vibrational wavenumbers, cm⁻¹: 38, 49, 54, 89, 100, 113, 139, 162, 213, 222, 240, 270, 319, 338, 362, 381, 460, 481, 528, 554, 609, 665, 726, 784, 816, 835, 867, 904, 911, 944, 951, 988, 1017, 1045, 1063, 1071, 1084, 1102, 1117, 1146, 1168, 1184, 1208, 1230, 1246, 1277, 1282, 1294, 1334, 1344, 1360, 1374, 1387, 1395, 1403, 1418, 1437, 1480, 1480, 1487, 1489, 1495, 1496, 1498, 1508, 1510, 1787, 1798, 3019, 3030, 3049, 3053, 3064, 3065, 3066, 3083, 3085, 3102, 3103, 3112, 3140, 3146, 3176, 3181
Zero-point energy: 6.980 eV
Entropy at 298.15 K (vibrations below 60 cm^-1 counted as 60): 504.7 J/(mol K)
Rotational constants (GHz): 0.889, 0.613, 0.443

### COC(=O)[C@H]1CCCC[C@@H]1S(C)(=O)=O, C9H16O4S

Vibrational wavenumbers, cm⁻¹: 45, 56, 82, 110, 131, 161, 171, 208, 226, 227, 242, 281, 313, 328, 331, 340, 404, 436, 481, 495, 513, 554, 718, 746, 767, 774, 819, 869, 880, 915, 939, 971, 980, 989, 1014, 1056, 1066, 1088, 1118, 1132, 1143, 1177, 1185, 1213, 1233, 1240, 1249, 1284, 1310, 1316, 1346, 1351, 1359, 1368, 1378, 1386, 1393, 1417, 1459, 1473, 1482, 1492, 1492, 1497, 1498, 1507, 1509, 1777, 3023, 3026, 3032, 3047, 3058, 3060, 3067, 3082, 3085, 3088, 3096, 3116, 3151, 3165, 3184, 3184
Zero-point energy: 6.879 eV
Entropy at 298.15 K (vibrations below 60 cm^-1 counted as 60): 500.6 J/(mol K)
Rotational constants (GHz): 0.709, 0.620, 0.384

### COC(=O)[C@H]1CCCC[C@@H]1[N+](=O)[O-], C8H13NO4

Vibrational wavenumbers, cm⁻¹: 32, 59, 84, 105, 131, 155, 174, 214, 253, 302, 327, 334, 350, 386, 456, 500, 564, 684, 710, 760, 773, 820, 867, 873, 914, 923, 954, 979, 1023, 1062, 1070, 1089, 1122, 1152, 1155, 1186, 1215, 1235, 1247, 1274, 1287, 1312, 1333, 1358, 1368, 1374, 1384, 1392, 1416, 1428, 1482, 1494, 1494, 1497, 1502, 1508, 1512, 1611, 1792, 3027, 3031, 3035, 3039, 3068, 3088, 3089, 3093, 3101, 3107, 3118, 3153, 3183
Zero-point energy: 5.901 eV
Entropy at 298.15 K (vibrations below 60 cm^-1 counted as 60): 467.0 J/(mol K)
Rotational constants (GHz): 1.035, 0.694, 0.470